**(CaS)4 clusters by shape (±0.017 eV), calculated**

| shape | neighbours per atom | length × width × height (Å) | energy above the lowest (eV) |
| --- | --- | --- | --- |
| flat ring | 2.0 | 6.0 × 6.0 × 0.0 | 3.59 |
| cube | 3.0 | 2.9 × 2.9 × 2.8 | 0.00 |
| flat sheet | 2.5 | 7.8 × 3.0 × 0.0 | 2.39 |

Lowest (Å):
atom,x,y,z
S,2.281,0.578,0.052
Ca,-2.098,0.813,1.351
Ca,0.084,-0.280,-1.160
Ca,0.760,2.685,0.578
S,-1.312,1.959,-0.907
Ca,1.072,-0.405,2.196
S,-0.193,1.818,2.896
S,-0.959,-1.543,0.926

**(CdTe)10 clusters by shape (±1.7 kJ/mol)**

{"shape": "stack of 2 rings of 10 atoms", "neighbours per atom": "3.0", "length × width × height (Å)": "9.0 × 8.6 × 3.5", "energy above the lowest of the shapes tried (kJ/mol)": "215"}
{"shape": "hollow cage", "neighbours per atom": "3.0", "length × width × height (Å)": "9.6 × 4.6 × 4.6", "energy above the lowest of the shapes tried (kJ/mol)": "0"}

Lowest (Å):
20
Cd10Te10
Cd      0.431      0.290      1.509
Te     -0.328     -1.274      3.625
Cd     -0.695      0.549      5.652
Te     -0.602     -1.068      7.876
Cd     -0.109      0.706      9.902
Te      0.324      2.919      0.787
Cd      0.719      3.513      3.468
Te     -1.101      3.257      5.488
Cd      0.447      3.729      7.687
Te     -0.302      3.393     10.338
Te      3.175     -0.515      1.144
Cd      2.431     -0.847      3.796
Te      3.979     -0.385      5.998
Cd      2.159     -0.639      8.017
Te      2.562     -0.032     10.694
Cd      2.993      2.172      1.581
Te      3.481      3.939      3.616
Cd      3.568      2.323      5.840
Te      3.206      4.157      7.857
Cd      2.445      2.599      9.978

**(CsF)8 clusters by shape (from a machine-learned potential, ±1.7 kJ/mol)**

| shape | neighbours per atom | length × width × height (Å) | energy above the lowest (kJ/mol) |
| --- | --- | --- | --- |
| stack of 2 rings of 8 atoms | 3.0 | 6.7 × 6.7 × 3.0 | 63 |
| block of 2 × 2 × 4 atoms | 3.5 | 8.5 × 3.1 × 3.1 | 0 |
| hollow cage | 3.0 | 7.3 × 5.0 × 5.0 | 44 |

Lowest (Å):
atom,x,y,z
Cs,0.067,0.078,0.371
F,0.223,0.217,3.133
Cs,0.003,-0.011,5.982
F,0.305,0.283,8.743
F,0.279,2.770,0.467
Cs,-0.006,3.059,3.230
F,0.222,2.832,6.077
Cs,0.091,2.974,8.841
F,2.759,0.300,0.454
Cs,3.066,-0.001,3.213
F,2.845,0.215,6.062
Cs,2.996,0.063,8.825
Cs,2.969,2.992,0.366
F,2.836,2.841,3.129
Cs,3.063,3.058,5.978
F,2.782,2.755,8.740

**(KBr)20 clusters by shape (from a machine-learned potential, ±0.4 kcal/mol)**

| shape | neighbours per atom | length × width × height (Å) | energy above the lowest of the shapes tried (kcal/mol) |
| --- | --- | --- | --- |
| block of 2 × 2 × 10 atoms | 3.8 | 28.5 × 3.4 × 3.4 | 34.3 |
| hollow cage | 3.0 | 14.2 × 12.9 × 7.9 | 97.1 |
| stack of 5 rings of 8 atoms | 3.6 | 12.7 × 7.8 × 7.8 | 43.9 |
| stack of 4 rings of 10 atoms | 3.5 | 10.3 × 10.0 × 9.7 | 58.1 |
| block of 2 × 4 × 5 atoms | 4.1 | 12.9 × 9.7 × 3.4 | 0.0 |

Lowest (Å):
K (0.14, 0.27, 0.30); Br (-0.05, 0.10, 3.41); K (0.08, 0.16, 6.58); Br (-0.03, 0.09, 9.74); K (0.17, 0.25, 12.85); Br (-0.03, 3.38, 0.13); K (0.02, 3.33, 3.36); Br (-0.03, 3.34, 6.58); K (0.04, 3.32, 9.79); Br (-0.02, 3.36, 13.03); K (0.09, 6.56, 0.19); Br (-0.02, 6.54, 3.38); K (0.05, 6.57, 6.58); Br (-0.00, 6.53, 9.77); K (0.09, 6.55, 12.97); Br (0.07, 9.71, 0.24); K (0.10, 9.74, 3.39); Br (0.02, 9.79, 6.58); K (0.10, 9.73, 9.77); Br (0.05, 9.70, 12.92); Br (3.22, 0.17, 0.23); K (3.18, 0.14, 3.38); Br (3.26, 0.07, 6.57); K (3.20, 0.13, 9.76); Br (3.24, 0.17, 12.91); K (3.19, 3.31, 0.19); Br (3.28, 3.33, 3.38); K (3.23, 3.30, 6.57); Br (3.30, 3.33, 9.77); K (3.21, 3.31, 12.96); Br (3.31, 6.50, 0.13); K (3.24, 6.54, 3.36); Br (3.31, 6.53, 6.58); K (3.26, 6.54, 9.79); Br (3.31, 6.50, 13.03); K (3.14, 9.61, 0.30); Br (3.33, 9.78, 3.41); K (3.21, 9.71, 6.58); Br (3.33, 9.78, 9.75); K (3.12, 9.61, 12.86)

**(ZnSe)12 clusters by shape (±0.017 eV)**

| shape | neighbours per atom | length × width × height (Å) | energy above the lowest of the shapes tried (eV) |
| --- | --- | --- | --- |
| stack of 4 rings of 6 atoms | 3.5 | 7.8 × 5.4 × 4.7 | 2.94 |
| hollow cage | 3.0 | 6.7 × 6.7 × 6.7 | 0.00 |
| block of 2 × 2 × 6 atoms | 3.7 | 12.2 × 3.0 × 3.0 | 4.64 |
| stack of 2 rings of 12 atoms | 3.0 | 8.8 × 8.8 × 3.1 | 4.80 |

Lowest (Å):
Zn (0.42, 0.56, 1.14); Se (-1.04, -0.62, 2.66); Zn (0.30, -0.57, 4.57); Se (-0.15, 0.35, 6.76); Se (-1.07, 2.34, 0.46); Zn (-1.80, 1.68, 2.67); Se (-2.64, 2.97, 4.42); Zn (-1.01, 2.42, 6.11); Zn (0.26, 4.17, 1.05); Se (-0.20, 6.00, 2.57); Zn (-1.02, 4.77, 4.38); Se (-0.25, 4.66, 6.67); Se (2.70, 0.28, 0.72); Zn (3.48, 0.17, 3.01); Se (2.65, -1.06, 4.82); Zn (2.20, 0.77, 6.34); Zn (3.46, 2.51, 1.27); Se (5.10, 1.97, 2.96); Zn (4.25, 3.26, 4.72); Se (3.53, 2.60, 6.93); Se (2.60, 4.59, 0.62); Zn (2.15, 5.50, 2.82); Se (3.50, 5.56, 4.73); Zn (2.04, 4.37, 6.25)

**RbCl clusters by size (errors not measured)**

| units | neighbours per atom | mean bond (Å) | binding energy per unit, from single units (eV) |
| --- | --- | --- | --- |
| 2 | 2.0 | 2.98 | 0.91 |
| 3 | 2.3 | 3.05 | 1.08 |
| 4 | 3.0 | 3.09 | 1.39 |
| 5 | 3.4 | 3.17 | 1.37 |
| 6 | 3.3 | 3.13 | 1.51 |
| 8 | 3.5 | 3.14 | 1.57 |